**Calculated conformers (gas phase, atoms numbered as in the SMILES, hydrogens last, machine-learned potential, ±0.1 kcal/mol)**

**C=C[C@@H](OC(F)(F)F)S/C=C\C1CCC1**

conformer: shape | energy above the lowest (kcal/mol)
- 1: C1-C2-C3-O4 0°; C2-C3-O4-C5 -138°; C3-O4-C5-F6 -178°; C2-C3-S9-C10 -55°; C3-S9-C10-C11 156° | 0.00
- 2: C1-C2-C3-O4 1°; C2-C3-O4-C5 -139°; C3-O4-C5-F6 -58°; C2-C3-S9-C10 -56°; C3-S9-C10-C11 159° | 0.01
- 3: C1-C2-C3-O4 -4°; C2-C3-O4-C5 -138°; C3-O4-C5-F6 -58°; C2-C3-S9-C10 -58°; C3-S9-C10-C11 -136° | 0.04
- 4: C1-C2-C3-O4 -8°; C2-C3-O4-C5 -105°; C3-O4-C5-F6 177°; C2-C3-S9-C10 166°; C3-S9-C10-C11 94° | 1.26
- 5: C1-C2-C3-O4 -4°; C2-C3-O4-C5 -109°; C3-O4-C5-F6 -61°; C2-C3-S9-C10 166°; C3-S9-C10-C11 124° | 1.58

**O=S(=O)(CB(O)O)c1cc(C(F)F)n(CCc2conn2)c1**

- 1: O1-S2-C4-B5 174°; S2-C4-B5-O6 46°; C4-B5-O6-H25 -6°; C4-B5-O7-H26 -179°; O1-S2-C8-C9 155°; hydrogen bond O6-H···O3 2.03 Å | 0.00
- 2: O1-S2-C4-B5 52°; S2-C4-B5-O6 141°; C4-B5-O6-H25 -175°; C4-B5-O7-H26 4°; O1-S2-C8-C9 173°; hydrogen bond O7-H···O1 1.98 Å | 1.03
- 3: O1-S2-C4-B5 -77°; S2-C4-B5-O6 150°; C4-B5-O6-H25 177°; C4-B5-O7-H26 4°; O1-S2-C8-C9 160°; hydrogen bond O7-H···O3 1.96 Å | 1.95
- 4: O1-S2-C4-B5 177°; S2-C4-B5-O6 148°; C4-B5-O6-H25 177°; C4-B5-O7-H26 3°; O1-S2-C8-C9 -168°; hydrogen bond O7-H···O3 1.92 Å | 2.54
- 5: O1-S2-C4-B5 72°; S2-C4-B5-O6 111°; C4-B5-O6-H25 -178°; C4-B5-O7-H26 179°; O1-S2-C8-C9 -30° | 9.48

**COc1ccc(/C(O)=C/C(=O)CC2CCC2)cc1**

- 1: C1-O2-C3-C4 1°; C5-C6-C7-O8 -11°; C6-C7-O8-H24 180°; C7-C9-C10-O11 1°; C9-C10-C12-C13 -174°; hydrogen bond O8-H···O11 1.62 Å | 0.00
- 2: C1-O2-C3-C4 2°; C5-C6-C7-O8 -13°; C6-C7-O8-H24 179°; C7-C9-C10-O11 -1°; C9-C10-C12-C13 170°; hydrogen bond O8-H···O11 1.62 Å | 0.01
- 3: C1-O2-C3-C4 0°; C5-C6-C7-O8 9°; C6-C7-O8-H24 -180°; C7-C9-C10-O11 0°; C9-C10-C12-C13 119°; hydrogen bond O8-H···O11 1.59 Å | 0.10
- 4: C1-O2-C3-C4 1°; C5-C6-C7-O8 165°; C6-C7-O8-H24 180°; C7-C9-C10-O11 1°; C9-C10-C12-C13 -177°; hydrogen bond O8-H···O11 1.62 Å | 0.24
- 5: C1-O2-C3-C4 -179°; C5-C6-C7-O8 -14°; C6-C7-O8-H24 179°; C7-C9-C10-O11 0°; C9-C10-C12-C13 -109°; hydrogen bond O8-H···O11 1.59 Å | 0.26